## Vibrations of COC(=O)C/N=C/CC(C)(C)C, C9H17NO2, calculated (gas phase, harmonic)

Harmonic vibrations (cm^-1): 14, 29, 60, 70, 88, 150, 181, 232, 236, 258, 276, 282, 308, 332, 347, 358, 380, 410, 421, 486, 576, 622, 732, 756, 878, 913, 933, 953, 955, 967, 991, 994, 1035, 1045, 1063, 1098, 1123, 1186, 1208, 1218, 1237, 1240, 1261, 1280, 1319, 1340, 1384, 1402, 1407, 1412, 1432, 1477, 1479, 1487, 1488, 1493, 1494, 1497, 1508, 1514, 1516, 1526, 1724, 1799, 2989, 3007, 3021, 3022, 3025, 3030, 3068, 3094, 3096, 3098, 3101, 3104, 3108, 3121, 3130, 3151, 3185
Zero-point energy: 6.895 eV
Entropy at 298.15 K (vibrations below 60 cm^-1 counted as 60): 498.1 J/(mol K)
Rotational constants (GHz): 2.012, 0.410, 0.375